**Geometry (calculated, isolated molecules, Å, at the energy minimum)**

**CC(C)(C)Cc1cccc(C=O)c1, C12H16O**

29
C12H16O
H 0.0148 0.3284 1.8734
C 1.1758 -1.9296 0.8311
H 3.5391 0.5751 0.6199
C 1.1040 0.3468 1.8432
C 1.6462 -0.4852 0.6843
H 3.5500 -0.8602 1.6480
H 1.4730 -0.0455 2.7918
H 1.6508 -0.4894 -1.4658
H 1.5458 -2.3515 1.7664
H 1.4239 1.3871 1.7621
C -1.0379 1.2619 -0.4983
C -0.9695 -0.9182 -1.4851
C 3.1725 -0.4485 0.7113
H 1.5976 1.1144 -0.7510
C 1.1925 0.1028 -0.6697
C -2.3456 -0.8923 -1.6761
O -2.7297 3.4608 0.2588
H 1.5485 -2.5486 0.0126
C -2.4199 1.2961 -0.6852
C -3.2015 2.4776 -0.2657
H -4.2865 2.4112 -0.4640
H -0.4027 -1.7817 -1.8090
C -3.0769 0.2187 -1.2724
H -4.1493 0.2564 -1.4160
C -0.2945 0.1532 -0.8880
H -2.8420 -1.7316 -2.1418
H 3.5918 -1.0336 -0.1088
H -0.5581 2.1208 -0.0468
H 0.0878 -1.9954 0.8411

Rotational constants (GHz): 1.357, 0.484, 0.395

**CC(C)(C)Cc1cccc(CC#N)c1, C13H17N**

31
C13H17N
H -1.2918 -0.8643 -1.5986
H -2.5014 2.4820 0.7866
H 0.2502 -1.9484 -0.0542
H -2.8893 0.1346 1.6294
C 2.1999 -1.1604 0.3690
H -2.3500 -1.2554 0.6852
C 1.2906 1.1586 -0.8696
H 2.7690 -3.2284 0.2286
H -3.6518 -0.3710 -1.3045
H -1.0037 0.7729 -2.1638
H 0.9458 2.0607 -1.3579
C 3.0408 -0.0598 0.2588
H -1.1672 -0.2237 1.5000
C -2.0390 0.6635 -0.2838
C 0.9034 -1.0869 -0.1384
C 3.9127 -2.3587 1.7238
H 4.0474 -0.1030 0.6517
H 1.8897 -2.8263 1.6903
C 0.4269 0.0666 -0.7563
C 2.6490 -2.4634 0.9974
C -2.1111 -0.2247 0.9550
C -1.7161 2.0948 0.1361
H 3.2387 1.9501 -0.4585
H -4.1774 1.0094 -0.3370
H -1.6470 2.7506 -0.7338
C -0.9823 0.1336 -1.2776
N 4.9161 -2.2639 2.2895
H -0.7725 2.1480 0.6787
C 2.5817 1.0969 -0.3647
H -3.3714 1.2736 -1.8855
C -3.3897 0.6422 -0.9959

Rotational constants (GHz): 1.564, 0.330, 0.300